**Bonds broken and formed (computed, gas phase, 298.15 K, bond dissociation enthalpies in kJ/mol, machine-learned potential, ±2 kJ/mol)**

OCn1ncnc1F + hydrogen chloride, Cl → OCn1nc(Cl)nc1F + hydrogen, [H][H]
Broken: C-H in OCn1ncnc1F 497, Cl-H in hydrogen chloride, Cl 431
Formed: C-Cl in OCn1nc(Cl)nc1F 418, H-H in hydrogen, [H][H] 435
ΔH = 928 - 853 = 75 kJ/mol